Conformers (computed, gas phase, atoms numbered as in the SMILES, hydrogens last, ±0.4 kJ/mol):

CS(=O)(=O)OCCCl:

{"conformer": "1", "shape": "C1-S2-O5-C6 -162°; S2-O5-C6-C7 -79°; O5-C6-C7-Cl8 -174°", "relative_energy_kj_per_mol": 0.0}
{"conformer": "2", "shape": "C1-S2-O5-C6 -171°; S2-O5-C6-C7 95°; O5-C6-C7-Cl8 63°", "relative_energy_kj_per_mol": 0.5}
{"conformer": "3", "shape": "C1-S2-O5-C6 -172°; S2-O5-C6-C7 -175°; O5-C6-C7-Cl8 -67°", "relative_energy_kj_per_mol": 1.4}
{"conformer": "4", "shape": "C1-S2-O5-C6 -180°; S2-O5-C6-C7 -180°; O5-C6-C7-Cl8 -180°", "relative_energy_kj_per_mol": 1.8}
{"conformer": "5", "shape": "C1-S2-O5-C6 -86°; S2-O5-C6-C7 -169°; O5-C6-C7-Cl8 68°", "relative_energy_kj_per_mol": 6.3}

N#CN1CO[C@@H](/C=N/O)[C@@H]2C[C@@H](CCO)CCO[C@@H]21:

{"conformer": "1", "shape": "O5-C6-C7-N8 -125°; C7-N8-O9-H24 -178°; C11-C12-C13-C14 -171°; C12-C13-C14-O15 58°; C13-C14-O15-H33 177°", "relative_energy_kj_per_mol": 0.0}
{"conformer": "2", "shape": "O5-C6-C7-N8 119°; C7-N8-O9-H24 179°; C11-C12-C13-C14 -59°; C12-C13-C14-O15 -51°; C13-C14-O15-H33 -176°", "relative_energy_kj_per_mol": 0.5}
{"conformer": "3", "shape": "O5-C6-C7-N8 138°; C7-N8-O9-H24 180°; C11-C12-C13-C14 -54°; C12-C13-C14-O15 81°; C13-C14-O15-H33 173°", "relative_energy_kj_per_mol": 3.4}
{"conformer": "4", "shape": "O5-C6-C7-N8 120°; C7-N8-O9-H24 179°; C11-C12-C13-C14 47°; C12-C13-C14-O15 59°; C13-C14-O15-H33 175°", "relative_energy_kj_per_mol": 6.3}
{"conformer": "5", "shape": "O5-C6-C7-N8 -129°; C7-N8-O9-H24 -177°; C11-C12-C13-C14 -68°; C12-C13-C14-O15 -175°; C13-C14-O15-H33 -179°", "relative_energy_kj_per_mol": 7.1}

N#CN1CO[C@@H](/C=N/O)[C@@H]2C[C@H](CCO)CCO[C@H]21:

{"conformer": "1", "shape": "O5-C6-C7-N8 -125°; C7-N8-O9-H24 -178°; C11-C12-C13-C14 64°; C12-C13-C14-O15 61°; C13-C14-O15-H33 -70°", "relative_energy_kj_per_mol": 0.0}
{"conformer": "2", "shape": "O5-C6-C7-N8 -124°; C7-N8-O9-H24 -178°; C11-C12-C13-C14 61°; C12-C13-C14-O15 53°; C13-C14-O15-H33 65°", "relative_energy_kj_per_mol": 0.1}
{"conformer": "3", "shape": "O5-C6-C7-N8 -127°; C7-N8-O9-H24 -178°; C11-C12-C13-C14 171°; C12-C13-C14-O15 78°; C13-C14-O15-H33 175°", "relative_energy_kj_per_mol": 1.3}
{"conformer": "4", "shape": "O5-C6-C7-N8 -121°; C7-N8-O9-H24 -179°; C11-C12-C13-C14 -75°; C12-C13-C14-O15 63°; C13-C14-O15-H33 174°", "relative_energy_kj_per_mol": 1.7}
{"conformer": "5", "shape": "O5-C6-C7-N8 -126°; C7-N8-O9-H24 -179°; C11-C12-C13-C14 -63°; C12-C13-C14-O15 178°; C13-C14-O15-H33 60°", "relative_energy_kj_per_mol": 3.9}

CP(C)[C@@]1(C(=O)Nc2cnsn2)CCCC[C@@H]1C(F)F:

{"conformer": "1", "shape": "C1-P2-C4-C5 65°; P2-C4-C5-O6 -77°; C4-C5-N7-C8 -174°; C5-N7-C8-C9 -3°; C16-C17-C18-F19 -70°; P2 on C4 axial; C5 on C4 equatorial; C18 on C17 axial", "relative_energy_kj_per_mol": 0.0}
{"conformer": "2", "shape": "C1-P2-C4-C5 68°; P2-C4-C5-O6 -69°; C4-C5-N7-C8 -177°; C5-N7-C8-C9 -1°; C16-C17-C18-F19 -177°; P2 on C4 axial; C5 on C4 equatorial; C18 on C17 axial", "relative_energy_kj_per_mol": 10.2}
{"conformer": "3", "shape": "C1-P2-C4-C5 179°; P2-C4-C5-O6 153°; C4-C5-N7-C8 -174°; C5-N7-C8-C9 1°; C16-C17-C18-F19 -49°; P2 on C4 equatorial; C5 on C4 axial; C18 on C17 equatorial", "relative_energy_kj_per_mol": 12.6}
{"conformer": "4", "shape": "C1-P2-C4-C5 -36°; P2-C4-C5-O6 90°; C4-C5-N7-C8 177°; C5-N7-C8-C9 0°; C16-C17-C18-F19 -114°; P2 on C4 axial; C5 on C4 equatorial; C18 on C17 axial", "relative_energy_kj_per_mol": 17.2}
{"conformer": "5", "shape": "C1-P2-C4-C5 -64°; P2-C4-C5-O6 81°; C4-C5-N7-C8 175°; C5-N7-C8-C9 7°; C16-C17-C18-F19 -59°", "relative_energy_kj_per_mol": 17.7}

CP(C)[C@@]1(C(=O)Nc2cnsn2)CCCC[C@H]1C(F)F:

{"conformer": "1", "shape": "C1-P2-C4-C5 -51°; P2-C4-C5-O6 117°; C4-C5-N7-C8 176°; C5-N7-C8-C9 11°; C16-C17-C18-F19 -164°; P2 on C4 equatorial; C5 on C4 axial; C18 on C17 axial", "relative_energy_kj_per_mol": 0.0}
{"conformer": "2", "shape": "C1-P2-C4-C5 -67°; P2-C4-C5-O6 -100°; C4-C5-N7-C8 -173°; C5-N7-C8-C9 -7°; C16-C17-C18-F19 51°", "relative_energy_kj_per_mol": 8.7}
{"conformer": "3", "shape": "C1-P2-C4-C5 35°; P2-C4-C5-O6 58°; C4-C5-N7-C8 -176°; C5-N7-C8-C9 6°; C16-C17-C18-F19 -178°; P2 on C4 axial; C5 on C4 equatorial; C18 on C17 equatorial", "relative_energy_kj_per_mol": 9.8}
{"conformer": "4", "shape": "C1-P2-C4-C5 -87°; P2-C4-C5-O6 174°; C4-C5-N7-C8 -177°; C5-N7-C8-C9 -9°; C16-C17-C18-F19 -57°; P2 on C4 axial; C5 on C4 equatorial; C18 on C17 equatorial", "relative_energy_kj_per_mol": 13.0}
{"conformer": "5", "shape": "C1-P2-C4-C5 164°; P2-C4-C5-O6 -153°; C4-C5-N7-C8 176°; C5-N7-C8-C9 1°; C16-C17-C18-F19 170°; P2 on C4 axial; C5 on C4 equatorial; C18 on C17 equatorial", "relative_energy_kj_per_mol": 13.7}

C=CCC/C(=N/C)OC(C)=O:

{"conformer": "1", "shape": "C1-C2-C3-C4 130°; C2-C3-C4-C5 -77°; C3-C4-C5-N6 -117°; C4-C5-O8-C9 -110°; C5-O8-C9-C10 -180°", "relative_energy_kj_per_mol": 0.0}
{"conformer": "2", "shape": "C1-C2-C3-C4 1°; C2-C3-C4-C5 -180°; C3-C4-C5-N6 2°; C4-C5-O8-C9 -104°; C5-O8-C9-C10 -178°", "relative_energy_kj_per_mol": 0.7}
{"conformer": "3", "shape": "C1-C2-C3-C4 4°; C2-C3-C4-C5 -77°; C3-C4-C5-N6 -7°; C4-C5-O8-C9 -97°; C5-O8-C9-C10 -180°", "relative_energy_kj_per_mol": 2.1}
{"conformer": "4", "shape": "C1-C2-C3-C4 116°; C2-C3-C4-C5 -60°; C3-C4-C5-N6 123°; C4-C5-O8-C9 -68°; C5-O8-C9-C10 176°", "relative_energy_kj_per_mol": 3.0}
{"conformer": "5", "shape": "C1-C2-C3-C4 117°; C2-C3-C4-C5 -71°; C3-C4-C5-N6 110°; C4-C5-O8-C9 115°; C5-O8-C9-C10 178°", "relative_energy_kj_per_mol": 3.3}